Isomers, calculated (isolated molecules, 298.15 K):

C5H5F3O3S (±2 kJ/mol):

isomer: ΔH relative to the lowest isomer listed (kJ/mol)
- CS(=O)(=O)C1=C[C@H]1OC(F)(F)F: 352.9
- C[S@](=O)C(=O)CC(=O)C(F)(F)F: 195.2
- O=S1(=O)CCC=C1OC(F)(F)F: 184.2
- CS(=O)(=O)C(=C=O)CC(F)(F)F: 164.3
- O=C(CS)C(=O)COC(F)(F)F: 127.3
- COC(=O)CC(=S)OC(F)(F)F: 99.3
- O=C(/C=C/[C@H](O)S)OC(F)(F)F: 96.8
- O=C(/C=C\S)OCOC(F)(F)F: 94.7
- O=C(O)CC(=S)OCC(F)(F)F: 56.9
- O=C(O)CCC(=S)OC(F)(F)F: 40.0
- O=C(S)CCC(=O)OC(F)(F)F: 13.5
- O=C(O)CSC(=O)CC(F)(F)F: 0.0

C16H20ClNO2 (±1.3 kJ/mol):

- O=C(c1cccnc1)[C@H]1CCC[C@@H]2[C@H]1CCOC[C@H]2Cl: 17.7
- O=C(c1cccnc1)[C@H]1CCC[C@H]2[C@H]1CCOC[C@@H]2Cl: 10.0
- O=C(c1cccnc1)[C@H]1CCC[C@H]2[C@H]1CCOC[C@H]2Cl: 9.4
- O=C(c1cccnc1)[C@H]1CCC[C@H]2[C@@H]1CCOC[C@H]2Cl: 0.0

C14H17N5 (±1.2 kJ/mol):

- c1cc(NC[C@]23CCc4nnncc4[C@@H]2CC3)c[nH]1: 58.2
- c1cc(NC[C@]23CCc4nnncc4[C@H]2CC3)c[nH]1: 0.0

C11H15N (±2 kJ/mol):

- C=C(C)c1cccc(N(C)C)c1: 0.4
- C=C(C)c1ccc(N(C)C)cc1: 0.0

C7H12O2 (±0.8 kJ/mol):

- O=C[C@H]1CCC[C@H]1CO: 6.8
- O=C[C@H]1CCC[C@@H]1CO: 0.0

C8H14O4 (±2 kJ/mol):

- COCCOC(=O)OCC1CC1: 154.2
- CC(C)COC(=O)OC[C@H]1CO1: 121.3
- O=C(OCCCO)OCC1CC1: 107.0
- O=C(OCCO)OCC1CCC1: 99.7
- CC(=O)COC(=O)OCC(C)C: 0.0

C15H25FN4O (±4 kJ/mol):

- C=C[C@]12C[C@](F)(C#N)C[C@H]1[C@H](C)[C@H](CCO)CN[C@@H]2NN: 105.7
- CO[C@H]1C[C@H]2[C@@H]3CC[C@H](NN)[C@H](C#N)[C@H]3NC[C@@H]2[C@H](F)C1: 0.0

C11H12ClNO (±1 kJ/mol):

- COC/C=C\C=N/c1ccc(Cl)cc1: 19.8
- COC/C=C/C=N\c1ccc(Cl)cc1: 8.3
- COC/C=C\C=N\c1ccc(Cl)cc1: 8.3
- COC/C=C/C=N/c1ccc(Cl)cc1: 0.0